# Isomers (calculated, gas phase, 298.15 K)

## C11H12F3NOS (±0.7 kcal/mol)

| isomer | relative enthalpy (kcal/mol) |
| --- | --- |
| CC(=O)NCSCc1ccc(C(F)(F)F)cc1 | 0.0 |
| CSCC(=O)NCc1ccc(C(F)(F)F)cc1 | 1.6 |
| NCCC(=O)SCc1ccc(C(F)(F)F)cc1 | 9.6 |
| CSCN(C=O)Cc1ccc(C(F)(F)F)cc1 | 10.9 |
| CSCC(=N)OCc1ccc(C(F)(F)F)cc1 | 19.4 |
| CSCOC(=N)Cc1ccc(C(F)(F)F)cc1 | 19.4 |
| NCCOC(=S)Cc1ccc(C(F)(F)F)cc1 | 21.9 |
| NCCC(=S)OCc1ccc(C(F)(F)F)cc1 | 24.0 |
| C/N=C(/C[S@@](C)=O)c1ccc(C(F)(F)F)cc1 | 40.8 |
| C/N=C(\Cc1ccc(C(F)(F)F)cc1)[S@@](C)=O | 42.2 |
| FC(F)(F)[C@@H]1C[C@H]1CO[C@@H]1Cc2cnsc2C1 | 46.8 |

## C8H15NO2 (±0.2 kcal/mol)

| isomer | relative enthalpy (kcal/mol) |
| --- | --- |
| CC(=O)NC/C(O)=C/C(C)C | 0.0 |
| CC(=O)NC/C(O)=C\C(C)C | 2.4 |